Bonds broken and formed (computed, isolated molecules, 298.15 K, bond dissociation enthalpies in kJ/mol, ±3 kJ/mol)

c1ccc(CCCc2cccc(C3CC3)c2)cc1 + [H][H] -> Cc1cccc(C2CC2)c1 + CCc1ccccc1: ΔH -37.5 kJ/mol
  broken: C-C in c1ccc(CCCc2cccc(C3CC3)c2)cc1 327.3, H-H in [H][H] 435.4
  formed: C-H in Cc1cccc(C2CC2)c1 374.4, C-H in CCc1ccccc1 425.8

O=c1cc(Oc2ccccc2)cc[nH]1 + ClCl -> O=c1cc(Oc2ccc(Cl)cc2)cc[nH]1 + Cl: ΔH -119.7 kJ/mol
  broken: C-H in O=c1cc(Oc2ccccc2)cc[nH]1 474.7, Cl-Cl in ClCl 242.0
  formed: C-Cl in O=c1cc(Oc2ccc(Cl)cc2)cc[nH]1 405.3, H-Cl in Cl 431.1

Cc1ccc(C=CC(O)C(F)F)cc1 + OO -> Cc1ccc(C=CC(O)O)cc1 + OC(F)F: ΔH -289.7 kJ/mol
  broken: C-C in Cc1ccc(C=CC(O)C(F)F)cc1 304.9, O-O in OO 209.5
  formed: C-O in Cc1ccc(C=CC(O)O)cc1 336.0, C-O in OC(F)F 468.1